# Computed isomers of C18H20N2O3 (isolated molecules, 298.15 K, ±1.4 kJ/mol)

isomer	relative enthalpy (kJ/mol)
O=C(Nc1cccc(CO)c1)[C@H]1CC[C@@H]1COc1ccccn1	0
O=C(Nc1cccc(CO)c1)[C@H]1CC[C@H]1COc1ccccn1	16